Bond lengths and angles (computed, isolated molecules, atoms numbered as in the SMILES, hydrogens last):

O[C@@H](C1CCOCC1)[C@@H]1CCCC[C@@H]2OCCCC[C@@H]2O1:

| bond | length (Å) |
| --- | --- |
| O1-C2 | 1.419 |
| C2-C3 | 1.529 |
| C3-C4 | 1.528 |
| C4-C5 | 1.521 |
| C5-O6 | 1.412 |
| O6-C7 | 1.418 |
| C7-C8 | 1.516 |
| C2-C9 | 1.531 |
| C9-C10 | 1.520 |
| C10-C11 | 1.525 |
| C11-C12 | 1.532 |
| C12-C13 | 1.534 |
| C13-C14 | 1.524 |
| C14-O15 | 1.421 |
| O15-C16 | 1.420 |
| C16-C17 | 1.518 |
| C17-C18 | 1.524 |
| C18-C19 | 1.528 |
| C19-C20 | 1.522 |
| C20-O21 | 1.423 |
| C8-C3 | 1.528 |
| O21-C9 | 1.431 |
| C20-C14 | 1.544 |
| O1-H22 | 0.964 |
| C2-H23 | 1.095 |
| C3-H24 | 1.098 |
| C4-H25 | 1.093 |
| C4-H26 | 1.094 |
| C5-H27 | 1.088 |
| C5-H28 | 1.100 |
| C7-H29 | 1.088 |
| C7-H30 | 1.099 |
| C8-H31 | 1.094 |
| C8-H32 | 1.089 |
| C9-H33 | 1.091 |
| C10-H34 | 1.094 |
| C10-H35 | 1.091 |
| C11-H36 | 1.091 |
| C11-H37 | 1.091 |
| C12-H38 | 1.091 |
| C12-H39 | 1.095 |
| C13-H40 | 1.090 |
| C13-H41 | 1.093 |
| C14-H42 | 1.099 |
| C16-H43 | 1.090 |
| C16-H44 | 1.096 |
| C17-H45 | 1.093 |
| C17-H46 | 1.092 |
| C18-H47 | 1.091 |
| C18-H48 | 1.095 |
| C19-H49 | 1.091 |
| C19-H50 | 1.091 |
| C20-H51 | 1.096 |

| angle | value (degrees) |
| --- | --- |
| O1-C2-C3 | 110.4 |
| O1-C2-C9 | 108.6 |
| C3-C2-C9 | 114.9 |
| C2-C3-C4 | 113.3 |
| C2-C3-C8 | 110.4 |
| C4-C3-C8 | 108.5 |
| C3-C4-C5 | 110.5 |
| C4-C5-O6 | 112.1 |
| C5-O6-C7 | 110.9 |
| O6-C7-C8 | 111.7 |
| C7-C8-C3 | 110.8 |
| C2-C9-C10 | 111.2 |
| C2-C9-O21 | 108.3 |
| C10-C9-O21 | 108.6 |

O[C@@H](C1CCOCC1)[C@@H]1CCCC[C@H]2OCCCC[C@@H]2O1:

| bond | length (Å) |
| --- | --- |
| O1-C2 | 1.418 |
| C2-C3 | 1.524 |
| C3-C4 | 1.528 |
| C4-C5 | 1.520 |
| C5-O6 | 1.414 |
| O6-C7 | 1.416 |
| C7-C8 | 1.518 |
| C2-C9 | 1.527 |
| C9-C10 | 1.522 |
| C10-C11 | 1.534 |
| C11-C12 | 1.527 |
| C12-C13 | 1.526 |
| C13-C14 | 1.520 |
| C14-O15 | 1.422 |
| O15-C16 | 1.414 |
| C16-C17 | 1.523 |
| C17-C18 | 1.528 |
| C18-C19 | 1.533 |
| C19-C20 | 1.525 |
| C20-O21 | 1.424 |
| C8-C3 | 1.528 |
| O21-C9 | 1.428 |
| C20-C14 | 1.542 |
| O1-H22 | 0.963 |
| C2-H23 | 1.100 |
| C3-H24 | 1.096 |
| C4-H25 | 1.093 |
| C4-H26 | 1.091 |
| C5-H27 | 1.088 |
| C5-H28 | 1.100 |
| C7-H29 | 1.088 |
| C7-H30 | 1.099 |
| C8-H31 | 1.090 |
| C8-H32 | 1.093 |
| C9-H33 | 1.097 |
| C10-H34 | 1.091 |
| C10-H35 | 1.095 |
| C11-H36 | 1.091 |
| C11-H37 | 1.092 |
| C12-H38 | 1.093 |
| C12-H39 | 1.090 |
| C13-H40 | 1.092 |
| C13-H41 | 1.090 |
| C14-H42 | 1.098 |
| C16-H43 | 1.098 |
| C16-H44 | 1.089 |
| C17-H45 | 1.093 |
| C17-H46 | 1.093 |
| C18-H47 | 1.090 |
| C18-H48 | 1.093 |
| C19-H49 | 1.092 |
| C19-H50 | 1.092 |
| C20-H51 | 1.091 |

| angle | value (degrees) |
| --- | --- |
| O1-C2-C3 | 108.0 |
| O1-C2-C9 | 109.2 |
| C3-C2-C9 | 115.0 |
| C2-C3-C4 | 113.7 |
| C2-C3-C8 | 110.8 |
| C4-C3-C8 | 108.9 |
| C3-C4-C5 | 110.2 |
| C4-C5-O6 | 112.2 |
| C5-O6-C7 | 111.0 |
| O6-C7-C8 | 111.5 |
| C7-C8-C3 | 110.3 |
| C2-C9-C10 | 113.0 |
| C2-C9-O21 | 103.9 |
| C10-C9-O21 | 113.6 |

COC[C@@H](C)c1ccncn1:

| bond | length (Å) |
| --- | --- |
| C1-O2 | 1.408 |
| O2-C3 | 1.409 |
| C3-C4 | 1.518 |
| C4-C5 | 1.526 |
| C4-C6 | 1.506 |
| C6:C7 | 1.390 |
| C7:C8 | 1.385 |
| C8:N9 | 1.335 |
| N9:C10 | 1.332 |
| C10:N11 | 1.331 |
| N11:C6 | 1.338 |
| C1-H12 | 1.086 |
| C1-H13 | 1.094 |
| C1-H14 | 1.094 |
| C3-H15 | 1.097 |
| C3-H16 | 1.096 |
| C4-H17 | 1.092 |
| C5-H18 | 1.089 |
| C5-H19 | 1.089 |
| C5-H20 | 1.089 |
| C7-H21 | 1.080 |
| C8-H22 | 1.082 |
| C10-H23 | 1.082 |

| angle | value (degrees) |
| --- | --- |
| C1-O2-C3 | 111.6 |
| O2-C3-C4 | 108.4 |
| C3-C4-C5 | 110.3 |
| C3-C4-C6 | 109.8 |
| C5-C4-C6 | 110.8 |
| C4-C6-C7 | 122.3 |
| C4-C6-N11 | 116.8 |
| C7-C6-N11 | 120.9 |
| C6-C7-C8 | 117.4 |
| C7-C8-N9 | 122.5 |
| C8-N9-C10 | 115.2 |
| N9-C10-N11 | 127.4 |
| C10-N11-C6 | 116.6 |

B(CC1CC1)C1CC1:

| bond | length (Å) |
| --- | --- |
| B1-C2 | 1.565 |
| C2-C3 | 1.510 |
| C3-C4 | 1.502 |
| C4-C5 | 1.505 |
| B1-C6 | 1.529 |
| C6-C7 | 1.531 |
| C7-C8 | 1.477 |
| C5-C3 | 1.502 |
| C8-C6 | 1.532 |
| B1-H9 | 1.200 |
| C2-H10 | 1.098 |
| C2-H11 | 1.099 |
| C3-H12 | 1.082 |
| C4-H13 | 1.080 |
| C4-H14 | 1.079 |
| C5-H15 | 1.081 |
| C5-H16 | 1.079 |
| C6-H17 | 1.083 |
| C7-H18 | 1.079 |
| C7-H19 | 1.079 |
| C8-H20 | 1.079 |
| C8-H21 | 1.079 |

| angle | value (degrees) |
| --- | --- |
| C2-B1-C6 | 121.3 |
| B1-C2-C3 | 119.6 |
| C2-C3-C4 | 120.8 |
| C2-C3-C5 | 120.7 |
| C4-C3-C5 | 60.1 |
| C3-C4-C5 | 59.9 |
| C4-C5-C3 | 59.9 |
| B1-C6-C7 | 117.7 |
| B1-C6-C8 | 117.2 |
| C7-C6-C8 | 57.7 |
| C6-C7-C8 | 61.2 |
| C7-C8-C6 | 61.1 |